Computed conformers (gas phase, atoms numbered as in the SMILES, hydrogens last, ±0.1 kcal/mol)

C[C@]1(OC[N+](=O)[O-])N[C@H](C#N)[C@H](C#N)[C@H]2N[C@@H]21:

conformer: shape, relative energy (kcal/mol)
1: C1-C2-O3-C4 -82°; C2-O3-C4-N5 -90°; O3-C4-N5-O6 -10°, 0.00
2: C1-C2-O3-C4 -62°; C2-O3-C4-N5 93°; O3-C4-N5-O6 -170°, 2.25

Cc1ccc([C@H](O)Cc2ccncc2)cc1:

1: C4-C5-C6-O7 -140°; C5-C6-O7-H23 51°; C5-C6-C8-C9 -63°; C6-C8-C9-C10 -87°, 0.00
2: C4-C5-C6-O7 -141°; C5-C6-O7-H23 51°; C5-C6-C8-C9 -63°; C6-C8-C9-C10 94°, 0.00
3: C4-C5-C6-O7 -148°; C5-C6-O7-H23 48°; C5-C6-C8-C9 57°; C6-C8-C9-C10 -97°, 0.32
4: C4-C5-C6-O7 -148°; C5-C6-O7-H23 48°; C5-C6-C8-C9 57°; C6-C8-C9-C10 -97°, 0.35
5: C4-C5-C6-O7 -168°; C5-C6-O7-H23 -74°; C5-C6-C8-C9 66°; C6-C8-C9-C10 -84°, 0.93

ON[C@H]1CC[C@H]2CCC[C@H]2S1:

1: H12-O1-N2-C3 -124°; O1-N2-C3-C4 75°; N2 on C3 axial; C7 on C6 equatorial; C9 on C10 axial, 0.00
2: H12-O1-N2-C3 46°; O1-N2-C3-C4 -177°; N2 on C3 axial; C7 on C6 equatorial; C9 on C10 axial, 1.69
3: H12-O1-N2-C3 124°; O1-N2-C3-C4 -66°; N2 on C3 equatorial; C7 on C6 axial; C9 on C10 equatorial, 1.97
4: H12-O1-N2-C3 124°; O1-N2-C3-C4 59°; N2 on C3 equatorial; C7 on C6 axial; C9 on C10 equatorial, 2.39
5: H12-O1-N2-C3 115°; O1-N2-C3-C4 161°; N2 on C3 equatorial; C7 on C6 axial; C9 on C10 equatorial, 2.41

ON[C@H]1CC[C@H]2CCC[C@@H]2S1:

1: H12-O1-N2-C3 -125°; O1-N2-C3-C4 72°; N2 on C3 axial; C7 on C6 equatorial; C9 on C10 equatorial, 0.00
2: H12-O1-N2-C3 101°; O1-N2-C3-C4 161°; N2 on C3 axial; C7 on C6 equatorial; C9 on C10 equatorial, 1.27
3: H12-O1-N2-C3 128°; O1-N2-C3-C4 -71°; N2 on C3 axial; C7 on C6 equatorial; C9 on C10 equatorial, 2.24
4: H12-O1-N2-C3 -122°; O1-N2-C3-C4 175°; N2 on C3 axial; C7 on C6 equatorial; C9 on C10 equatorial, 2.45